Distorted molecules: calculated positions (Å) and forces (eV/Å, ±0.009); atoms in the order of the SMILES, hydrogens last

# Fc1ccc([C@@H]2C=CCC2)cc1

Energy above the relaxed shape: 6.143 eV

atom x y z Fx Fy Fz
F1 -1.924 -3.164 2.868 -0.506 -0.254 0.590
C2 -1.437 -2.095 2.222 -2.548 -7.542 -4.182
C3 -1.354 -2.261 0.842 1.693 3.998 -0.142
C4 -0.815 -1.277 0.047 -0.457 -2.425 0.527
C5 -0.309 -0.165 0.638 2.149 4.572 -7.852
C6 0.384 1.090 -0.366 -2.043 -2.097 5.310
C7 -0.390 1.289 -1.621 -7.181 -0.181 5.847
C8 0.364 1.518 -2.597 5.147 0.123 -0.726
C9 1.876 1.415 -2.070 -4.096 -6.076 -1.252
C10 1.716 0.521 -0.785 0.906 3.024 -0.111
C11 -0.454 0.130 1.837 -0.780 -1.215 11.761
C12 -0.975 -1.110 2.776 2.198 12.696 6.500
H13 -1.658 -3.083 0.418 -1.754 -4.472 -2.029
H14 -0.634 -1.406 -0.984 -0.231 -0.377 -1.088
H15 0.397 1.991 0.497 0.138 -1.934 -2.800
H16 -1.689 1.301 -1.385 4.038 0.019 -1.474
H17 0.155 1.693 -3.571 -0.701 0.612 -2.739
H18 2.282 2.281 -2.003 2.297 5.960 1.506
H19 2.450 0.993 -2.831 0.977 -1.323 -1.279
H20 1.600 -0.558 -0.984 0.522 0.634 -0.022
H21 2.475 0.833 -0.004 -0.572 -1.084 -0.960
H22 -0.053 0.999 2.496 -0.859 -1.409 -1.777
H23 -1.343 -0.793 3.978 1.662 -1.251 -3.610

# COC[C@@H](C#N)Oc1ccccc1

Energy above the relaxed shape: 10.793 eV

atom x y z Fx Fy Fz
C1 -1.979 -3.148 2.585 6.337 2.729 8.086
O2 -0.985 -1.975 2.392 -3.536 -3.168 1.881
C3 -1.200 -1.745 1.123 1.219 2.214 -6.197
C4 -0.125 -0.739 0.644 -6.392 2.799 12.655
C5 0.992 -1.267 0.931 21.703 -5.345 6.818
N6 2.277 -1.443 1.283 -10.758 1.062 -3.107
O7 -0.178 -0.333 -0.444 -2.745 4.573 -20.843
C8 0.518 0.716 -1.239 -1.688 0.030 6.078
C9 1.226 1.560 -0.317 -0.765 -3.803 2.574
C10 1.778 2.619 -0.803 1.995 7.003 -0.318
C11 1.398 3.166 -2.020 3.828 1.589 -1.872
C12 0.528 2.427 -2.768 1.935 3.389 -6.481
C13 0.016 1.244 -2.421 0.181 -3.036 1.819
H14 -1.669 -3.900 1.980 1.809 -2.673 -0.932
H15 -2.937 -3.095 2.424 -5.278 2.102 -0.997
H16 -1.840 -3.127 3.987 -0.477 -1.156 -4.440
H17 -2.083 -1.316 0.700 -1.623 0.543 0.945
H18 -1.036 -2.517 0.328 0.128 -0.823 1.113
H19 -0.240 0.293 1.229 0.058 -1.800 1.396
H20 1.413 1.509 0.827 -0.638 -1.261 -2.200
H21 2.301 3.374 -0.162 -0.029 -1.253 -0.310
H22 2.228 4.018 -2.558 -3.197 -2.342 1.711
H23 0.630 2.756 -3.991 -1.269 -0.932 3.467
H24 -0.580 0.627 -3.024 -0.798 -0.443 -0.851